# Calculated proton affinities (gas phase, 298.15 K, machine-learned potential, ±2 kJ/mol)

## COCC(=O)c1cccc(CN)c1

ion formed: atom; proton affinity (kJ/mol)
- COCC(=O)c1cccc(C[NH3+])c1: N; 921.1
- COCC(=[OH+])c1cccc(CN)c1: O; 911.2

## COCC(=O)c1cccc(CO)c1

- COCC(=[OH+])c1cccc(CO)c1: O; 906.8
- COCC(=O)c1cccc(C[OH2+])c1: O; 796.3